Reaction energies, computed (isolated molecules, 298.15 K, ±0.7 kcal/mol)

reaction                                                                          heat of reaction (kcal/mol)
C=CC1CCN(CC)CC1 + Br (hydrogen bromide) ⇌ CCN1CCC(C(C)Br)CC1                      -19.2
C=CC1CCN(CC)CC1 + ClCl (chlorine) ⇌ C=CC1CCN(CC)C(Cl)C1 + Cl (hydrogen chloride)  -36.7